# Conformers, calculated (isolated molecules, atoms numbered as in the SMILES, hydrogens last, machine-learned potential, ±0.004 eV)

## CC(=O)C[C@@H]1O[C@@H]1O

conformer  shape                                                                                   ΔE (eV)
1          C1-C2-C4-C5 -93°; C2-C4-C5-O6 4°; O6-C7-O8-H16 -42°; hydrogen bond O8-H···O3 1.87 Å     0.000
2          C1-C2-C4-C5 134°; C2-C4-C5-O6 140°; O6-C7-O8-H16 -117°; hydrogen bond O8-H···O3 1.92 Å  0.056
3          C1-C2-C4-C5 -170°; C2-C4-C5-O6 167°; O6-C7-O8-H16 85°                                   0.075
4          C1-C2-C4-C5 88°; C2-C4-C5-O6 -73°; O6-C7-O8-H16 85°                                     0.085
5          C1-C2-C4-C5 162°; C2-C4-C5-O6 -88°; O6-C7-O8-H16 85°                                    0.091

## CC(=O)C[C@@H]1O[C@H]1O

conformer  shape                                                  ΔE (eV)
1          C1-C2-C4-C5 88°; C2-C4-C5-O6 -74°; O6-C7-O8-H16 39°    0.000
2          C1-C2-C4-C5 -99°; C2-C4-C5-O6 35°; O6-C7-O8-H16 -90°   0.008
3          C1-C2-C4-C5 159°; C2-C4-C5-O6 -87°; O6-C7-O8-H16 39°   0.010
4          C1-C2-C4-C5 -179°; C2-C4-C5-O6 171°; O6-C7-O8-H16 45°  0.013

## C(=N/c1nnc[nH]1)/[C@@H]1CC[C@@H]2C[C@@H]3CC[C@@]23C1

conformer  shape                                                                                                                     ΔE (eV)
1          C1-N2-C3-N4 -21°; N2-C1-C8-C9 -151°; C1 on C8 equatorial; C12 on C11 axial; C15 on C16 equatorial; C13 on C16 equatorial  0.000
2          C1-N2-C3-N4 21°; N2-C1-C8-C9 -91°; C1 on C8 equatorial; C12 on C11 axial; C15 on C16 equatorial; C13 on C16 axial         0.017
3          C1-N2-C3-N4 -19°; N2-C1-C8-C9 -149°                                                                                       0.120
4          C1-N2-C3-N4 50°; N2-C1-C8-C9 41°; C1 on C8 equatorial; C12 on C11 axial; C15 on C16 equatorial; C13 on C16 axial          0.164